**Calculated bonds broken and formed (isolated molecules, 298.15 K, bond dissociation enthalpies in kJ/mol, machine-learned potential, ±2 kJ/mol)**

O=C(O)CS(=O)(=O)NCCc1ccccc1 + [H][H] → O=CCS(=O)(=O)NCCc1ccccc1 + O; broken C-O in O=C(O)CS(=O)(=O)NCCc1ccccc1 460.7, H-H in [H][H] 435.4; formed C-H in O=CCS(=O)(=O)NCCc1ccccc1 382.1, O-H in O 496.4; ΔH 896.1 - 878.5 = 17.6 kJ/mol

CNCc1c(B(O)O)cnn1C(=O)Oc1nc(C#N)c([N+](=O)[O-])[nH]1 + [H][H] → Cc1c(B(O)O)cnn1C(=O)Oc1nc(C#N)c([N+](=O)[O-])[nH]1 + CN; broken C-N in CNCc1c(B(O)O)cnn1C(=O)Oc1nc(C#N)c([N+](=O)[O-])[nH]1 305.5, H-H in [H][H] 435.4; formed C-H in Cc1c(B(O)O)cnn1C(=O)Oc1nc(C#N)c([N+](=O)[O-])[nH]1 365.8, N-H in CN 416.3; ΔH 740.9 - 782.1 = -41.2 kJ/mol

CC(=O)NCC(=O)OCCl + Br → O=C(CBr)OCCl + CC(N)=O; broken C-N in CC(=O)NCC(=O)OCCl 382.7, Br-H in Br 364.7; formed C-Br in O=C(CBr)OCCl 260.5, N-H in CC(N)=O 466.9; ΔH 747.4 - 727.4 = 20.0 kJ/mol

COC(O)(CCl)CC(N)=O + CCl → CCC(O)(CC(N)=O)OC + ClCl; broken C-Cl in COC(O)(CCl)CC(N)=O 358.3, C-Cl in CCl 349.7; formed C-C in CCC(O)(CC(N)=O)OC 380.1, Cl-Cl in ClCl 242.0; ΔH 708.0 - 622.1 = 85.9 kJ/mol

CCC1CCC(=O)C(C(=O)OC)C1 + Br → COC(=O)C1CC(CCBr)CCC1=O + [H][H]; broken C-H in CCC1CCC(=O)C(C(=O)OC)C1 422.6, Br-H in Br 364.7; formed C-Br in COC(=O)C1CC(CCBr)CCC1=O 298.2, H-H in [H][H] 435.4; ΔH 787.3 - 733.6 = 53.7 kJ/mol